Computed enthalpies of homolysis (gas phase, 298.15 K, from a machine-learned potential, ±0.02 eV)

COCCC(C)C1CC1

bond: radicals formed | enthalpy of homolysis (eV)
C-H: COCCC(C)C1[CH]C1 + [H] (hydrogen atom) | 4.717
C-H: COCCC(C)[C]1CC1 + [H] (hydrogen atom) | 4.612
C-H: [CH2]C(CCOC)C1CC1 + [H] (hydrogen atom) | 4.410
C-H: COC[CH]C(C)C1CC1 + [H] (hydrogen atom) | 4.340
C-C: C[CH]CCOC + [CH]1CC1 | 4.250
C-H: COCC[C](C)C1CC1 + [H] (hydrogen atom) | 4.183
C-H: [CH2]OCCC(C)C1CC1 + [H] (hydrogen atom) | 4.165
C-H: CO[CH]CC(C)C1CC1 + [H] (hydrogen atom) | 4.125
C-C: [CH2]COC + C[CH]C1CC1 | 3.802
C-C: COCC[CH]C1CC1 + [CH3] (methyl radical) | 3.799
C-C: [CH2]OC + [CH2]C(C)C1CC1 | 3.781
C-O: C[O] (methoxy radical) + [CH2]CC(C)C1CC1 | 3.744
C-O: [CH3] (methyl radical) + CC(CC[O])C1CC1 | 3.639

COCCC(C)CN

C-H: [CH2]C(CN)CCOC + [H] (hydrogen atom) | 4.380
C-H: COC[CH]C(C)CN + [H] (hydrogen atom) | 4.320
N-H: COCCC(C)C[NH] + [H] (hydrogen atom) | 4.293
C-H: COCC[C](C)CN + [H] (hydrogen atom) | 4.177
C-H: [CH2]OCCC(C)CN + [H] (hydrogen atom) | 4.173
C-H: CO[CH]CC(C)CN + [H] (hydrogen atom) | 4.100
C-H: COCCC(C)[CH]N + [H] (hydrogen atom) | 3.982
C-C: [CH2]COC + C[CH]CN | 3.851
C-C: COCC[CH]CN + [CH3] (methyl radical) | 3.818
C-C: [CH2]OC + [CH2]C(C)CN | 3.743
C-O: C[O] (methoxy radical) + [CH2]CC(C)CN | 3.725
C-N: [CH2]C(C)CCOC + [NH2] (amino radical) | 3.713
C-O: [CH3] (methyl radical) + CC(CN)CC[O] | 3.623
C-C: C[CH]CCOC + [CH2]N | 3.496

COCCC(C)Cl

C-H: [CH2]C(Cl)CCOC + [H] (hydrogen atom) | 4.408
C-H: COC[CH]C(C)Cl + [H] (hydrogen atom) | 4.323
C-H: COCC[C](C)Cl + [H] (hydrogen atom) | 4.190
C-H: [CH2]OCCC(C)Cl + [H] (hydrogen atom) | 4.181
C-H: CO[CH]CC(C)Cl + [H] (hydrogen atom) | 4.136
C-C: [CH2]COC + C[CH]Cl | 3.888
C-C: COCC[CH]Cl + [CH3] (methyl radical) | 3.882
C-C: [CH2]OC + [CH2]C(C)Cl | 3.789
C-O: C[O] (methoxy radical) + [CH2]CC(C)Cl | 3.764
C-Cl: C[CH]CCOC + [Cl] (chlorine atom) | 3.747
C-O: [CH3] (methyl radical) + CC(Cl)CC[O] | 3.645

COCCC(C)N(C)C

C-H: [CH2]C(CCOC)N(C)C + [H] (hydrogen atom) | 4.430
C-H: COC[CH]C(C)N(C)C + [H] (hydrogen atom) | 4.328
C-H: [CH2]OCCC(C)N(C)C + [H] (hydrogen atom) | 4.158
C-H: CO[CH]CC(C)N(C)C + [H] (hydrogen atom) | 4.142
C-H: [CH2]N(C)C(C)CCOC + [H] (hydrogen atom) | 4.021
C-H: COCC[C](C)N(C)C + [H] (hydrogen atom) | 3.997
C-C: [CH2]OC + [CH2]C(C)N(C)C | 3.764
C-O: C[O] (methoxy radical) + [CH2]CC(C)N(C)C | 3.737
C-O: [CH3] (methyl radical) + CC(CC[O])N(C)C | 3.604
C-C: [CH2]COC + C[CH]N(C)C | 3.533
C-C: COCC[CH]N(C)C + [CH3] (methyl radical) | 3.521
C-N: C[CH]CCOC + C[N]C | 3.369
C-N: C[N]C(C)CCOC + [CH3] (methyl radical) | 3.310

COCCC(C)N=[N+]=[N-]

C-H: [CH2]C(CCOC)N=[N+]=[N-] + [H] (hydrogen atom) | 4.440
C-H: COC[CH]C(C)N=[N+]=[N-] + [H] (hydrogen atom) | 4.332
C-H: [CH2]OCCC(C)N=[N+]=[N-] + [H] (hydrogen atom) | 4.186
C-H: CO[CH]CC(C)N=[N+]=[N-] + [H] (hydrogen atom) | 4.082
C-H: COCC[C](C)N=[N+]=[N-] + [H] (hydrogen atom) | 3.900
C-C: [CH2]OC + [CH2]C(C)N=[N+]=[N-] | 3.827
C-O: C[O] (methoxy radical) + [CH2]CC(C)N=[N+]=[N-] | 3.745
C-O: [CH3] (methyl radical) + CC(CC[O])N=[N+]=[N-] | 3.625
C-C: COCC[CH]N=[N+]=[N-] + [CH3] (methyl radical) | 3.588
C-C: [CH2]COC + C[CH]N=[N+]=[N-] | 3.565
C-N: C[CH]CCOC + [N]=[N+]=[N-] | 3.198

COCCC(C)N[N+](=O)[O-]

C-H: [CH2]C(CCOC)N[N+](=O)[O-] + [H] (hydrogen atom) | 4.478
N-H: COCCC(C)[N][N+](=O)[O-] + [H] (hydrogen atom) | 4.405
C-H: COC[CH]C(C)N[N+](=O)[O-] + [H] (hydrogen atom) | 4.395
C-H: [CH2]OCCC(C)N[N+](=O)[O-] + [H] (hydrogen atom) | 4.230
C-H: CO[CH]CC(C)N[N+](=O)[O-] + [H] (hydrogen atom) | 4.145
C-H: COCC[C](C)N[N+](=O)[O-] + [H] (hydrogen atom) | 4.110
C-N: C[CH]CCOC + [NH][N+](=O)[O-] | 4.064
C-C: [CH2]OC + [CH2]C(C)N[N+](=O)[O-] | 3.885
C-O: C[O] (methoxy radical) + [CH2]CC(C)N[N+](=O)[O-] | 3.812
C-C: [CH2]COC + C[CH]N[N+](=O)[O-] | 3.774
C-O: [CH3] (methyl radical) + CC(CC[O])N[N+](=O)[O-] | 3.713
C-C: COCC[CH]N[N+](=O)[O-] + [CH3] (methyl radical) | 3.616
N-N: COCCC(C)[NH] + O=[N+][O-] | 2.287

COCCC(C)OS(=O)(=O)O

O-H: COCCC(C)OS([O])(=O)=O + [H] (hydrogen atom) | 4.901
C-H: [CH2]C(CCOC)OS(=O)(=O)O + [H] (hydrogen atom) | 4.494
C-H: COC[CH]C(C)OS(=O)(=O)O + [H] (hydrogen atom) | 4.346
C-H: COCC[C](C)OS(=O)(=O)O + [H] (hydrogen atom) | 4.291
C-H: [CH2]OCCC(C)OS(=O)(=O)O + [H] (hydrogen atom) | 4.285
C-O: C[CH]CCOC + [O]S(=O)(=O)O | 4.235
O-S: COCCC(C)O[S](=O)=O + [OH] (hydroxyl radical) | 4.225
C-C: [CH2]COC + C[CH]OS(=O)(=O)O | 4.198
C-H: CO[CH]CC(C)OS(=O)(=O)O + [H] (hydrogen atom) | 4.185
C-C: [CH2]OC + [CH2]C(C)OS(=O)(=O)O | 4.033
C-C: COCC[CH]OS(=O)(=O)O + [CH3] (methyl radical) | 3.986
C-O: C[O] (methoxy radical) + [CH2]CC(C)OS(=O)(=O)O | 3.951
O-S: COCCC(C)[O] + O=[S](=O)O | 3.915
C-O: [CH3] (methyl radical) + CC(CC[O])OS(=O)(=O)O | 3.793

COCCC(C)SC

C-H: [CH2]C(CCOC)SC + [H] (hydrogen atom) | 4.364
C-H: COC[CH]C(C)SC + [H] (hydrogen atom) | 4.285
C-H: [CH2]OCCC(C)SC + [H] (hydrogen atom) | 4.174
C-H: CO[CH]CC(C)SC + [H] (hydrogen atom) | 4.124
C-H: [CH2]SC(C)CCOC + [H] (hydrogen atom) | 4.043
C-H: COCC[C](C)SC + [H] (hydrogen atom) | 4.016
C-O: C[O] (methoxy radical) + [CH2]CC(C)SC | 3.746
C-C: [CH2]OC + [CH2]C(C)SC | 3.723
C-O: [CH3] (methyl radical) + CSC(C)CC[O] | 3.621
C-C: [CH2]COC + C[CH]SC | 3.606
C-C: COCC[CH]SC + [CH3] (methyl radical) | 3.590
C-S: COCCC(C)[S] + [CH3] (methyl radical) | 3.174
C-S: C[CH]CCOC + C[S] | 3.135